# Calculated enthalpies of homolysis of COC1CC(S)C(=O)O1 (isolated molecules, 298.15 K, ±0.5 kcal/mol)

bond: radicals formed; enthalpy of homolysis (kcal/mol)
C-O: [CH3] + [O]C1CC(S)C(=O)O1; 85.8
C-O: C[O] + O=C1O[CH]CC1S; 92.6
C-S: COC1C[CH]C(=O)O1 + [SH]; 68.2
C-H: [CH2]OC1CC(S)C(=O)O1 + [H]; 98.3
C-H: CO[C]1CC(S)C(=O)O1 + [H]; 98.5
C-H: COC1[CH]C(S)C(=O)O1 + [H]; 100.7
C-H: COC1C[C](S)C(=O)O1 + [H]; 83.8
S-H: COC1CC([S])C(=O)O1 + [H]; 88.9